Tautomeric equilibria (calculated, gas phase, 298.15 K, from a machine-learned potential, ±1.5 kJ/mol)

| tautomer A | tautomer B | ΔH (A to B) (kJ/mol) | ΔG (A to B) (kJ/mol) | B at equilibrium (%) |
| --- | --- | --- | --- | --- |
| OC(O)=C(O)OCBr | O=C(OCBr)C(O)O | -106 | -103 | >99 |
| O=C(O)C(O)OCBr | O=C(OCBr)C(O)O | 16 | 14 | <1 |
| N=C(O)c1nn[nH]n1 | NC(=O)c1nn[nH]n1 | -51 | -52 | >99 |
| NC(O)=C1N=NN=N1 | NC(=O)c1nn[nH]n1 | -77 | -79 | >99 |
| N=C(O)c1nnn[nH]1 | NC(=O)c1nn[nH]n1 | -44 | -46 | >99 |
| NCC(N)=CC=C(O)O | N=C(CN)CCC(=O)O | -86 | -87 | >99 |
| N=C(CN)CC=C(O)O | N=C(CN)CCC(=O)O | -86 | -86 | >99 |
| N=CC(N)CCC(=O)O | N=C(CN)CCC(=O)O | -15 | -11 | 99 |
| NCC(N)=CCC(=O)O | N=C(CN)CCC(=O)O | -20 | -16 | >99 |